## Bond lengths and angles, computed (isolated molecules, atoms numbered as in the SMILES, hydrogens last)

### CC(=O)OC[C@H](C)OC(=O)CC(N)=O

bond: length (Å)
C1-C2: 1.495
C2=O3: 1.203
C2-O4: 1.353
O4-C5: 1.428
C5-C6: 1.513
C6-C7: 1.510
C6-O8: 1.448
O8-C9: 1.335
C9=O10: 1.210
C9-C11: 1.506
C11-C12: 1.524
C12-N13: 1.351
C12=O14: 1.215
C1-H15: 1.086
C1-H16: 1.089
C1-H17: 1.084
C5-H18: 1.088
C5-H19: 1.088
C6-H20: 1.087
C7-H21: 1.089
C7-H22: 1.089
C7-H23: 1.087
C11-H24: 1.084
C11-H25: 1.093
N13-H26: 1.006
N13-H27: 1.003

angle: value (degrees)
C1-C2-O3: 126.0
C1-C2-O4: 110.9
O3-C2-O4: 123.1
C2-O4-C5: 114.9
O4-C5-C6: 111.5
C5-C6-C7: 111.4
C5-C6-O8: 108.0
C7-C6-O8: 107.0
C6-O8-C9: 117.5
O8-C9-O10: 124.3
O8-C9-C11: 110.5
O10-C9-C11: 125.2
C9-C11-C12: 117.5
C11-C12-N13: 116.4

### CC(=O)OC[C@H](C)OC(=O)CCC(=O)O

bond: length (Å)
C1-C2: 1.496
C2=O3: 1.204
C2-O4: 1.350
O4-C5: 1.429
C5-C6: 1.511
C6-C7: 1.511
C6-O8: 1.443
O8-C9: 1.338
C9=O10: 1.205
C9-C11: 1.508
C11-C12: 1.515
C12-C13: 1.504
C13=O14: 1.205
C13-O15: 1.344
C1-H16: 1.084
C1-H17: 1.090
C1-H18: 1.087
C5-H19: 1.087
C5-H20: 1.089
C6-H21: 1.087
C7-H22: 1.089
C7-H23: 1.090
C7-H24: 1.088
C11-H25: 1.091
C11-H26: 1.087
C12-H27: 1.090
C12-H28: 1.089
O15-H29: 0.965

angle: value (degrees)
C1-C2-O3: 125.9
C1-C2-O4: 110.8
O3-C2-O4: 123.2
C2-O4-C5: 115.6
O4-C5-C6: 111.2
C5-C6-C7: 112.2
C5-C6-O8: 105.6
C7-C6-O8: 110.1
C6-O8-C9: 116.2
O8-C9-O10: 124.5
O8-C9-C11: 111.3
O10-C9-C11: 124.2
C9-C11-C12: 110.5
C11-C12-C13: 111.3

### CC(C)CC(=O)O[C@H](C)CC1CC1

bond: length (Å)
C1-C2: 1.522
C2-C3: 1.524
C2-C4: 1.532
C4-C5: 1.504
C5=O6: 1.206
C5-O7: 1.345
O7-C8: 1.447
C8-C9: 1.512
C8-C10: 1.515
C10-C11: 1.505
C11-C12: 1.502
C12-C13: 1.506
C13-C11: 1.500
C1-H14: 1.091
C1-H15: 1.090
C1-H16: 1.090
C2-H17: 1.092
C3-H18: 1.090
C3-H19: 1.091
C3-H20: 1.091
C4-H21: 1.089
C4-H22: 1.092
C8-H23: 1.090
C9-H24: 1.090
C9-H25: 1.088
C9-H26: 1.090
C10-H27: 1.093
C10-H28: 1.093
C11-H29: 1.081
C12-H30: 1.079
C12-H31: 1.081
C13-H32: 1.080
C13-H33: 1.079

angle: value (degrees)
C1-C2-C3: 110.9
C1-C2-C4: 109.7
C3-C2-C4: 111.0
C2-C4-C5: 112.7
C4-C5-O6: 125.2
C4-C5-O7: 110.9
O6-C5-O7: 123.8
C5-O7-C8: 116.4
O7-C8-C9: 109.5
O7-C8-C10: 106.0
C9-C8-C10: 113.3
C8-C10-C11: 112.9
C10-C11-C12: 118.9
C10-C11-C13: 119.7

### CC(C)CC(=O)O[C@H](C)Cc1ccc(Cl)cc1

bond: length (Å)
C1-C2: 1.524
C2-C3: 1.522
C2-C4: 1.532
C4-C5: 1.503
C5=O6: 1.206
C5-O7: 1.346
O7-C8: 1.443
C8-C9: 1.512
C8-C10: 1.521
C10-C11: 1.504
C11:C12: 1.395
C12:C13: 1.389
C13:C14: 1.388
C14-Cl15: 1.732
C14:C16: 1.387
C16:C17: 1.390
C17:C11: 1.393
C1-H18: 1.090
C1-H19: 1.091
C1-H20: 1.092
C2-H21: 1.092
C3-H22: 1.092
C3-H23: 1.090
C3-H24: 1.090
C4-H25: 1.091
C4-H26: 1.090
C8-H27: 1.090
C9-H28: 1.090
C9-H29: 1.088
C9-H30: 1.090
C10-H31: 1.091
C10-H32: 1.092
C12-H33: 1.083
C13-H34: 1.080
C16-H35: 1.080
C17-H36: 1.082

angle: value (degrees)
C1-C2-C3: 110.9
C1-C2-C4: 111.0
C3-C2-C4: 109.8
C2-C4-C5: 110.7
C4-C5-O6: 124.4
C4-C5-O7: 111.9
O6-C5-O7: 123.7
C5-O7-C8: 116.2
O7-C8-C9: 109.7
O7-C8-C10: 105.9
C9-C8-C10: 113.0
C8-C10-C11: 112.2
C10-C11-C12: 120.5
C10-C11-C17: 121.0

### CC(C)CC(=O)O[C@H](C)Cc1ccc(F)cc1

bond: length (Å)
C1-C2: 1.523
C2-C3: 1.523
C2-C4: 1.523
C4-C5: 1.506
C5=O6: 1.207
C5-O7: 1.345
O7-C8: 1.445
C8-C9: 1.510
C8-C10: 1.527
C10-C11: 1.504
C11:C12: 1.393
C12:C13: 1.392
C13:C14: 1.382
C14-F15: 1.344
C14:C16: 1.384
C16:C17: 1.389
C17:C11: 1.396
C1-H18: 1.092
C1-H19: 1.090
C1-H20: 1.090
C2-H21: 1.092
C3-H22: 1.089
C3-H23: 1.092
C3-H24: 1.090
C4-H25: 1.094
C4-H26: 1.091
C8-H27: 1.090
C9-H28: 1.088
C9-H29: 1.090
C9-H30: 1.089
C10-H31: 1.090
C10-H32: 1.091
C12-H33: 1.082
C13-H34: 1.080
C16-H35: 1.080
C17-H36: 1.083

angle: value (degrees)
C1-C2-C3: 110.8
C1-C2-C4: 109.9
C3-C2-C4: 111.0
C2-C4-C5: 113.5
C4-C5-O6: 125.2
C4-C5-O7: 111.1
O6-C5-O7: 123.7
C5-O7-C8: 115.9
O7-C8-C9: 106.4
O7-C8-C10: 109.0
C9-C8-C10: 113.3
C8-C10-C11: 111.8
C10-C11-C12: 121.6
C10-C11-C17: 119.8

### CC(C)CC(=O)O[C@H](C)Cc1ccncc1

bond: length (Å)
C1-C2: 1.523
C2-C3: 1.523
C2-C4: 1.532
C4-C5: 1.503
C5=O6: 1.205
C5-O7: 1.349
O7-C8: 1.442
C8-C9: 1.512
C8-C10: 1.522
C10-C11: 1.502
C11:C12: 1.390
C12:C13: 1.390
C13:N14: 1.335
N14:C15: 1.336
C15:C16: 1.389
C16:C11: 1.393
C1-H17: 1.092
C1-H18: 1.090
C1-H19: 1.090
C2-H20: 1.092
C3-H21: 1.091
C3-H22: 1.090
C3-H23: 1.092
C4-H24: 1.090
C4-H25: 1.092
C8-H26: 1.090
C9-H27: 1.088
C9-H28: 1.090
C9-H29: 1.090
C10-H30: 1.091
C10-H31: 1.091
C12-H32: 1.082
C13-H33: 1.083
C15-H34: 1.083
C16-H35: 1.082

angle: value (degrees)
C1-C2-C3: 111.0
C1-C2-C4: 109.7
C3-C2-C4: 111.1
C2-C4-C5: 112.9
C4-C5-O6: 125.6
C4-C5-O7: 111.0
O6-C5-O7: 123.5
C5-O7-C8: 116.3
O7-C8-C9: 109.8
O7-C8-C10: 105.8
C9-C8-C10: 113.0
C8-C10-C11: 111.9
C10-C11-C12: 121.6
C10-C11-C16: 121.3